Computed tautomers (isolated molecules, 298.15 K, machine-learned potential, ±2 kJ/mol)

tautomer A: tautomer B; ΔH (A to B) (kJ/mol); ΔG (A to B) (kJ/mol)
NCC1CCC(=O)C([N+](=O)[O-])C1: NCC1CC=C(O)C([N+](=O)[O-])C1; 27.4; 28.2
NCC1CCC(=O)C([N+](=O)[O-])C1: NCC1CC=C(O)C(=[N+]([O-])O)C1; 47.5; 47.8
NCC1CCC(=O)C([N+](=O)[O-])C1: NCC1CCC(=O)C(=[N+]([O-])O)C1; 4.5; 7.2
NCC1CCC(=O)C([N+](=O)[O-])C1: NCC1CCC(O)=C([N+](=O)[O-])C1; -9.3; -6.8
COC1CCC(=O)C(C(F)(F)F)C1: COC1CCC(O)=C(C(F)(F)F)C1; 31.0; 31.3
COC1CCC(=O)C(C(F)(F)F)C1: COC1CC=C(O)C(C(F)(F)F)C1; 42.0; 41.2
C=CCc1ccc(C=O)o1: C=CC=C1C=CC(C=O)O1; 51.5; 50.7
C=CCc1ccc(C=O)o1: C=CC=c1ccc(=CO)o1; 54.9; 56.3
CC(=O)CCC(S)CN: CC(O)=CCC(S)CN; 49.9; 51.3
CC(=O)CCC(S)CN: C=C(O)CCC(S)CN; 53.1; 58.7
NC(=O)Cc1ccco1: NC(O)=Cc1ccco1; 67.2; 70.0
NC(=O)Cc1ccco1: N=C(O)Cc1ccco1; 48.3; 49.3
CC(=O)c1cccc(Br)c1Cl: C=C(O)c1cccc(Br)c1Cl; 45.5; 45.8
CC(=O)NCC(=O)C=C(O)c1ccco1: C=C(O)NC=C(O)C=C(O)c1ccco1; 169.8; 176.1
CC(=O)NCC(=O)C=C(O)c1ccco1: C=C(O)NCC(=O)C=C(O)c1ccco1; 109.2; 114.3
CC(=O)NCC(=O)C=C(O)c1ccco1: CC(=O)NCC(=O)CC(=O)c1ccco1; 16.4; 14.6
CC(=O)NCC(=O)C=C(O)c1ccco1: CC(O)=NC=C(O)C=C(O)c1ccco1; 90.2; 91.8